Geometry (calculated, isolated molecules, Å, at the energy minimum)

21
C6H13NO
C -0.3371 -1.8635 0.3835
N -0.1835 -0.5536 1.0047
H -1.3458 0.3524 -0.4690
H -1.3325 -1.8957 -0.0626
H -0.3207 -2.6072 1.1817
C 0.7108 -2.2038 -0.6700
C -1.2293 2.6108 -1.5119
O -0.1211 2.7674 -0.6568
C 0.2035 1.6736 0.0960
H 1.1275 -1.3009 2.4219
H 0.7185 -1.4544 -1.4606
C -0.4725 0.5158 0.1468
H 1.7091 -2.2486 -0.2365
C 1.0097 -0.4117 1.8056
H 0.9080 0.4523 2.4614
H 0.4973 -3.1738 -1.1180
H -2.1400 2.4063 -0.9430
H 1.9211 -0.2785 1.2067
H -1.0636 1.7971 -2.2230
H -1.3392 3.5468 -2.0496
H 1.0797 1.8692 0.6927

Structure: CCN(C)/C=C/OC

32
C13H16ClNO
N -2.3384 1.3217 1.5430
H -2.7083 0.0552 -0.8082
H 4.5879 0.4773 -1.3741
C -1.9025 1.7431 2.8675
H -0.7532 -2.1617 -0.0493
H 3.2812 -3.5874 -1.5686
C -1.0788 -1.3628 -0.7199
C -2.4142 2.4612 0.6420
C 4.0626 -1.5964 -1.4902
C 1.7407 -2.1202 -1.2254
Cl 5.6955 -2.1096 -1.7588
C -1.5633 0.2157 1.0197
C 3.0499 -2.5405 -1.4406
H -3.0129 -1.2571 0.3256
H -3.1500 3.1641 1.0294
H 0.9581 -2.8646 -1.1954
H -1.8920 0.8819 3.5346
H -0.2559 0.3708 -1.6583
C 2.4748 0.1606 -1.1238
C 3.7858 -0.2445 -1.3328
C 1.4342 -0.7708 -1.0615
H -1.3345 -1.8135 -1.6768
H -0.9069 2.1994 2.8658
H -2.6180 2.4660 3.2578
H -1.3506 -0.4606 1.8556
H 2.2580 1.2104 -0.9917
O 0.5669 1.3928 0.8393
C 0.0212 -0.3053 -0.8373
C -0.1904 0.5537 0.4170
H -2.7492 2.1409 -0.3433
C -2.2411 -0.6060 -0.0764
H -1.4568 2.9862 0.5352

Structure: CN(C)[C@H]1CC[C@H](c2ccc(Cl)cc2)C1=O

35
C12H15F2N3O2S
H 1.9892 -0.0976 -2.9273
H 1.1304 0.5382 -0.8452
F 3.1112 -1.1293 -0.9813
C 0.9666 -0.0960 -3.2891
H 1.1835 -1.2978 0.8454
C -0.5441 -0.1299 2.4849
C -0.0117 0.4041 3.7570
H -1.5400 -0.4368 0.2160
O -1.1654 -1.1811 2.4618
H 0.8934 -0.6683 -4.2110
N 0.7202 1.5657 3.8691
C -1.3944 1.5810 -0.5213
N 1.0431 1.7748 5.0605
C -2.0731 1.2529 -1.8386
H -2.1163 1.9946 0.1832
H -0.4972 -1.4895 -2.3623
H 0.1539 -2.2820 -0.1709
F 1.8849 -2.5716 -2.0782
C -0.7716 0.3274 0.0762
H 0.2404 1.4882 1.5546
H -0.6126 2.3294 -0.6791
H -1.6860 0.1559 -3.6443
C -0.1188 -0.1022 5.0086
C 0.9150 -1.4994 -0.1919
H -2.9095 0.5728 -1.6479
S 0.2475 1.5791 -3.5108
H 2.5756 -2.8942 -0.2500
C 2.1457 -2.0806 -0.8322
H -2.4943 2.1507 -2.2935
C 0.3467 -0.2258 -0.8234
N -0.2690 0.6312 1.4059
H -0.5964 -0.9813 5.3990
C -0.1291 -0.4656 -2.2687
C -1.1298 0.5802 -2.8079
O 0.5122 0.7026 5.8526

Structure: O=C(N[C@H]1CC[C@H]2SC[C@H]2[C@@H]1CC(F)F)c1conn1